# Heats of reaction, calculated (isolated molecules, 298.15 K, machine-learned potential, ±0.5 kcal/mol)

reaction: type | reaction enthalpy (kcal/mol)
COC1CCC=C1O + [H][H] (hydrogen) → COC1CCCC1O: hydrogenation of the C=C bond | -23.9
COC1CCC=C1O + Br (hydrogen bromide) → COC1CCCC1(O)Br: addition of hydrogen bromide to the C=C bond | -16.2